Calculated bonds broken and formed (isolated molecules, 298.15 K, bond dissociation enthalpies in kcal/mol, machine-learned potential, ±0.5 kcal/mol)

CCC1CCN(C=O)C1 + O -> O=CO + CCC1CCNC1
Broken: C-N in CCC1CCN(C=O)C1 92.3, O-H in O 118.6
Formed: C-O in O=CO 109.2, N-H in CCC1CCNC1 91.4
ΔH = 210.9 - 200.6 = 10.3 kcal/mol